**Calculated reaction energies (gas phase, 298.15 K, from a machine-learned potential, ±3 kJ/mol)**

reaction	type	heat of reaction (kJ/mol)	Gibbs energy of reaction (kJ/mol)	log10 K
CSc1cc(Cl)n[nH]1 + O[N+](=O)[O-] ⇌ CSc1[nH]nc(Cl)c1[N+](=O)[O-] + O	nitration of the aromatic ring with nitric acid	-101.8	-94.6	16.6
CSc1cc(Cl)n[nH]1 + ClCl ⇌ ClCSc1cc(Cl)n[nH]1 + Cl	chlorination of a saturated carbon	-116.1	-113.0	19.8
CSc1cc(Cl)n[nH]1 + OO ⇌ CS(=O)c1cc(Cl)n[nH]1 + O	oxidation of the sulfur atom with hydrogen peroxide	-207.7	-201.2	35.3
CSc1cc(Cl)n[nH]1 + ClCl ⇌ CSc1[nH]nc(Cl)c1Cl + Cl	chlorination of the aromatic ring	-110.9	-109.3	19.2
CS(=O)(=O)c1ccc(C=O)o1 + O[N+](=O)[O-] ⇌ CS(=O)(=O)c1cc([N+](=O)[O-])c(C=O)o1 + O	nitration of the aromatic ring with nitric acid	-88.2	-82.4	14.4
CS(=O)(=O)c1ccc(C=O)o1 + ClCl ⇌ CS(=O)(=O)c1oc(C=O)cc1Cl + Cl	chlorination of the aromatic ring	-95.6	-92.8	16.3
CS(=O)(=O)c1ccc(C=O)o1 + OO ⇌ CS(=O)(=O)c1ccc(C(=O)O)o1 + O	oxidation of the C(=O)-H group with hydrogen peroxide	-359.7	-353.6	62.0
CS(=O)(=O)c1ccc(C=O)o1 + ClCl ⇌ O=Cc1ccc(S(=O)(=O)CCl)o1 + Cl	chlorination of a saturated carbon	-94.1	-91.3	16.0
CS(=O)(=O)c1ccc(C=O)o1 + C#N ⇌ CS(=O)(=O)c1ccc(C(O)C#N)o1	addition of hydrogen cyanide to the carbonyl group	-39.8	5.9	-1.0
CS(=O)(=O)c1ccc(C=O)o1 + O[N+](=O)[O-] ⇌ CS(=O)(=O)c1oc(C=O)cc1[N+](=O)[O-] + O	nitration of the aromatic ring with nitric acid	-81.0	-73.7	12.9
CS(=O)(=O)c1ccc(C=O)o1 + CN ⇌ CN=Cc1ccc(S(C)(=O)=O)o1 + O	imine formation with methylamine	-29.8	-24.5	4.3
CS(=O)(=O)c1ccc(C=O)o1 + CO ⇌ COC(O)c1ccc(S(C)(=O)=O)o1	addition of methanol to the carbonyl group	-40.4	12.6	-2.2
C=CCCc1cccc(C(N)=O)c1 + Br ⇌ NC(=O)c1cccc(CCCCBr)c1	addition of hydrogen bromide to the C=C bond	-71.9	-24.6	4.3
C=CCCc1cccc(C(N)=O)c1 + C ⇌ C=CCC + Cc1cccc(C(N)=O)c1	exchange of groups with methane	13.2	0.0	-0.0
C=CCCc1cccc(C(N)=O)c1 + C ⇌ C=CCCc1cccc(C)c1 + NC=O	exchange of groups with methane	35.9	20.4	-3.6
C=CCCc1cccc(C(N)=O)c1 + BrBr ⇌ NC(=O)c1cccc(CCC(Br)CBr)c1	addition of bromine to the C=C bond	-131.4	-78.9	13.8
C=CCCc1cccc(C(N)=O)c1 + O[N+](=O)[O-] ⇌ C=CCCc1cc(C(N)=O)ccc1[N+](=O)[O-] + O	nitration of the aromatic ring with nitric acid	-114.5	-107.9	18.9
C=CCCc1cccc(C(N)=O)c1 + C=CC=C ⇌ NC(=O)c1cccc(CCC2CC=CCC2)c1	Diels-Alder reaction with 1,3-butadiene	-166.5	-101.3	17.8
C=CCCc1cccc(C(N)=O)c1 + O ⇌ C=CCCc1cccc(C(=O)O)c1 + N	hydrolysis of the C(=O)-N bond	0.0	-1.1	0.2
C=CCCc1cccc(C(N)=O)c1 + O ⇌ NC(=O)c1cccc(CCCCO)c1	addition of water to the C=C bond	-35.1	11.5	-2.0